**Conformers (computed, gas phase, atoms numbered as in the SMILES, hydrogens last, ±0.004 eV)**

**C=C/C=C(/C(=O)C(=O)OC)[C@@H]1CO1**

| conformer | shape | energy above the lowest (eV) |
| --- | --- | --- |
| 1 | C1-C2-C3-C4 179°; C3-C4-C5-O6 177°; C4-C5-C7-O8 -64°; C5-C7-O9-C10 176°; C3-C4-C11-C12 89° | 0.000 |
| 2 | C1-C2-C3-C4 178°; C3-C4-C5-O6 179°; C4-C5-C7-O8 61°; C5-C7-O9-C10 -176°; C3-C4-C11-C12 96° | 0.002 |
| 3 | C1-C2-C3-C4 -179°; C3-C4-C5-O6 13°; C4-C5-C7-O8 46°; C5-C7-O9-C10 -179°; C3-C4-C11-C12 -67° | 0.016 |
| 4 | C1-C2-C3-C4 178°; C3-C4-C5-O6 -7°; C4-C5-C7-O8 -45°; C5-C7-O9-C10 176°; C3-C4-C11-C12 111° | 0.036 |
| 5 | C1-C2-C3-C4 178°; C3-C4-C5-O6 2°; C4-C5-C7-O8 100°; C5-C7-O9-C10 -178°; C3-C4-C11-C12 109° | 0.078 |

**C=C/C=C(\C(=O)C(=O)OC)[C@@H]1CO1**

| conformer | shape | energy above the lowest (eV) |
| --- | --- | --- |
| 1 | C1-C2-C3-C4 180°; C3-C4-C5-O6 16°; C4-C5-C7-O8 40°; C5-C7-O9-C10 -176°; C3-C4-C11-C12 66° | 0.000 |
| 2 | C1-C2-C3-C4 180°; C3-C4-C5-O6 3°; C4-C5-C7-O8 -59°; C5-C7-O9-C10 176°; C3-C4-C11-C12 85° | 0.008 |
| 3 | C1-C2-C3-C4 -176°; C3-C4-C5-O6 -168°; C4-C5-C7-O8 -109°; C5-C7-O9-C10 178°; C3-C4-C11-C12 68° | 0.010 |
| 4 | C1-C2-C3-C4 179°; C3-C4-C5-O6 18°; C4-C5-C7-O8 44°; C5-C7-O9-C10 -179°; C3-C4-C11-C12 -65° | 0.017 |

**C=C/C=C(\C(=O)C(=O)OC)N(C)C**

| conformer | shape | energy above the lowest (eV) |
| --- | --- | --- |
| 1 | C1-C2-C3-C4 180°; C3-C4-C5-O6 38°; C4-C5-C7-O8 -108°; C5-C7-O9-C10 179°; C3-C4-N11-C12 -124° | 0.000 |
| 2 | C1-C2-C3-C4 180°; C3-C4-C5-O6 -41°; C4-C5-C7-O8 -68°; C5-C7-O9-C10 176°; C3-C4-N11-C12 -9° | 0.022 |
| 3 | C1-C2-C3-C4 -177°; C3-C4-C5-O6 -112°; C4-C5-C7-O8 41°; C5-C7-O9-C10 -178°; C3-C4-N11-C12 150° | 0.164 |

**C=C/C=C(/C(=O)C(=O)OC)P(C)C**

| conformer | shape | energy above the lowest (eV) |
| --- | --- | --- |
| 1 | C1-C2-C3-C4 179°; C3-C4-C5-O6 -179°; C4-C5-C7-O8 70°; C5-C7-O9-C10 -175°; C3-C4-P11-C12 -129° | 0.000 |
| 2 | C1-C2-C3-C4 -176°; C3-C4-C5-O6 151°; C4-C5-C7-O8 84°; C5-C7-O9-C10 -177°; C3-C4-P11-C12 69° | 0.119 |
| 3 | C1-C2-C3-C4 179°; C3-C4-C5-O6 -32°; C4-C5-C7-O8 102°; C5-C7-O9-C10 -177°; C3-C4-P11-C12 -127° | 0.127 |
| 4 | C1-C2-C3-C4 175°; C3-C4-C5-O6 41°; C4-C5-C7-O8 29°; C5-C7-O9-C10 -177°; C3-C4-P11-C12 -70° | 0.144 |

**C=C/C=C(\C(=O)C(=O)OC)P(C)C**

| conformer | shape | energy above the lowest (eV) |
| --- | --- | --- |
| 1 | C1-C2-C3-C4 179°; C3-C4-C5-O6 125°; C4-C5-C7-O8 -44°; C5-C7-O9-C10 178°; C3-C4-P11-C12 143° | 0.000 |
| 2 | C1-C2-C3-C4 -178°; C3-C4-C5-O6 -130°; C4-C5-C7-O8 44°; C5-C7-O9-C10 -177°; C3-C4-P11-C12 115° | 0.000 |
| 3 | C1-C2-C3-C4 180°; C3-C4-C5-O6 -33°; C4-C5-C7-O8 96°; C5-C7-O9-C10 179°; C3-C4-P11-C12 12° | 0.008 |
| 4 | C1-C2-C3-C4 180°; C3-C4-C5-O6 130°; C4-C5-C7-O8 120°; C5-C7-O9-C10 -179°; C3-C4-P11-C12 148° | 0.021 |
| 5 | C1-C2-C3-C4 -179°; C3-C4-C5-O6 -28°; C4-C5-C7-O8 -46°; C5-C7-O9-C10 178°; C3-C4-P11-C12 32° | 0.025 |

**C=C/C=C(/C(=O)C(=O)OC)S(C)(=O)=O**

| conformer | shape | energy above the lowest (eV) |
| --- | --- | --- |
| 1 | C1-C2-C3-C4 -177°; C3-C4-C5-O6 18°; C4-C5-C7-O8 54°; C5-C7-O9-C10 -180°; C3-C4-S11-C12 87° | 0.000 |
| 2 | C1-C2-C3-C4 -176°; C3-C4-C5-O6 22°; C4-C5-C7-O8 56°; C5-C7-O9-C10 16°; C3-C4-S11-C12 88° | 0.158 |
| 3 | C1-C2-C3-C4 177°; C3-C4-C5-O6 33°; C4-C5-C7-O8 52°; C5-C7-O9-C10 180°; C3-C4-S11-C12 -70° | 0.161 |